**Computed conformers (gas phase, atoms numbered as in the SMILES, hydrogens last, from a machine-learned potential, ±0.004 eV)**

CO[C@H](O)CCO:

{"conformer": "1", "shape": "C1-O2-C3-O4 -63°; O2-C3-O4-H12 -80°; O2-C3-C5-C6 56°; C3-C5-C6-O7 64°; C5-C6-O7-H17 -170°; hydrogen bond O4-H···O7 1.94 Å", "energy_above_the_lowest_ev": 0.000}
{"conformer": "2", "shape": "C1-O2-C3-O4 -65°; O2-C3-O4-H12 -69°; O2-C3-C5-C6 -57°; C3-C5-C6-O7 74°; C5-C6-O7-H17 -48°; hydrogen bond O7-H···O2 1.99 Å", "energy_above_the_lowest_ev": 0.020}
{"conformer": "3", "shape": "C1-O2-C3-O4 -64°; O2-C3-O4-H12 -69°; O2-C3-C5-C6 56°; C3-C5-C6-O7 -73°; C5-C6-O7-H17 46°; hydrogen bond O7-H···O2 1.98 Å", "energy_above_the_lowest_ev": 0.053}
{"conformer": "4", "shape": "C1-O2-C3-O4 67°; O2-C3-O4-H12 59°; O2-C3-C5-C6 -173°; C3-C5-C6-O7 -75°; C5-C6-O7-H17 47°; hydrogen bond O7-H···O4 2.02 Å", "energy_above_the_lowest_ev": 0.099}
{"conformer": "5", "shape": "C1-O2-C3-O4 -66°; O2-C3-O4-H12 84°; O2-C3-C5-C6 -57°; C3-C5-C6-O7 75°; C5-C6-O7-H17 -46°; hydrogen bond O7-H···O2 1.99 Å", "energy_above_the_lowest_ev": 0.110}

17
CO[C@H](O)CCO conformer 1, 0.000 eV
C -1.80 1.65 0.37
O -1.04 0.46 0.48
C 0.34 0.70 0.37
O 0.69 1.22 -0.88
C 1.03 -0.62 0.67
C 0.57 -1.76 -0.20
O 0.92 -1.45 -1.56
H -1.67 2.11 -0.61
H -2.84 1.38 0.51
H -1.51 2.37 1.14
H 0.63 1.46 1.09
H 0.73 0.47 -1.49
H 2.11 -0.48 0.56
H 0.83 -0.88 1.71
H -0.51 -1.88 -0.11
H 1.05 -2.69 0.10
H 0.49 -2.08 -2.14

17
CO[C@H](O)CCO conformer 2, 0.020 eV
C 2.07 0.37 0.91
O 0.67 0.39 0.69
C 0.33 0.25 -0.67
O 0.78 1.33 -1.43
C -1.17 0.06 -0.75
C -1.68 -1.12 0.06
O -1.69 -0.88 1.45
H 2.56 1.18 0.38
H 2.23 0.49 1.98
H 2.49 -0.59 0.59
H 0.86 -0.62 -1.08
H 0.26 2.10 -1.17
H -1.66 0.97 -0.40
H -1.42 -0.08 -1.81
H -1.08 -2.01 -0.18
H -2.71 -1.34 -0.22
H -0.82 -0.50 1.66

17
CO[C@H](O)CCO conformer 3, 0.053 eV
C -1.13 1.89 0.85
O -0.29 0.76 0.70
C 0.09 0.54 -0.64
O -1.03 0.22 -1.44
C 1.14 -0.55 -0.65
C 0.70 -1.84 0.04
O 0.64 -1.73 1.44
H -2.05 1.78 0.28
H -1.37 1.97 1.91
H -0.62 2.80 0.52
H 0.48 1.46 -1.07
H -1.35 -0.64 -1.17
H 1.39 -0.76 -1.69
H 2.04 -0.18 -0.15
H 1.42 -2.63 -0.18
H -0.26 -2.18 -0.37
H 0.19 -0.91 1.63

17
CO[C@H](O)CCO conformer 4, 0.099 eV
C 0.28 1.85 1.43
O 1.09 1.43 0.35
C 0.56 0.41 -0.44
O -0.59 0.85 -1.15
C 0.17 -0.84 0.32
C -0.25 -1.97 -0.61
O -1.54 -1.78 -1.17
H 0.71 2.77 1.80
H -0.75 2.03 1.11
H 0.28 1.11 2.24
H 1.36 0.18 -1.15
H -0.32 1.60 -1.69
H -0.66 -0.63 1.00
H 1.03 -1.15 0.91
H 0.50 -2.09 -1.40
H -0.30 -2.90 -0.06
H -1.57 -0.88 -1.49

CN(C)[C@H]1C(=O)OC[C@H]1CF:

{"conformer": "1", "shape": "C1-N2-C4-C5 61°; C8-C9-C10-F11 -64°", "energy_above_the_lowest_ev": 0.000}
{"conformer": "2", "shape": "C1-N2-C4-C5 -37°; C8-C9-C10-F11 -69°", "energy_above_the_lowest_ev": 0.070}
{"conformer": "3", "shape": "C1-N2-C4-C5 83°; C8-C9-C10-F11 -167°", "energy_above_the_lowest_ev": 0.082}
{"conformer": "4", "shape": "C1-N2-C4-C5 31°; C8-C9-C10-F11 -170°", "energy_above_the_lowest_ev": 0.095}
{"conformer": "5", "shape": "C1-N2-C4-C5 57°; C8-C9-C10-F11 51°", "energy_above_the_lowest_ev": 0.107}

CC(=O)NCC(=O)CC(=O)N=[N+]=[N-]:

{"conformer": "1", "shape": "C1-C2-N4-C5 -180°; C2-N4-C5-C6 -85°; N4-C5-C6-O7 -169°; C5-C6-C8-C9 -74°; C6-C8-C9-O10 6°", "energy_above_the_lowest_ev": 0.000}
{"conformer": "2", "shape": "C1-C2-N4-C5 -180°; C2-N4-C5-C6 85°; N4-C5-C6-O7 167°; C5-C6-C8-C9 74°; C6-C8-C9-O10 -3°", "energy_above_the_lowest_ev": 0.001}
{"conformer": "3", "shape": "C1-C2-N4-C5 178°; C2-N4-C5-C6 -111°; N4-C5-C6-O7 -154°; C5-C6-C8-C9 44°; C6-C8-C9-O10 -130°", "energy_above_the_lowest_ev": 0.008}
{"conformer": "4", "shape": "C1-C2-N4-C5 175°; C2-N4-C5-C6 -60°; N4-C5-C6-O7 -43°; C5-C6-C8-C9 57°; C6-C8-C9-O10 -5°", "energy_above_the_lowest_ev": 0.019}
{"conformer": "5", "shape": "C1-C2-N4-C5 177°; C2-N4-C5-C6 -175°; N4-C5-C6-O7 5°; C5-C6-C8-C9 -167°; C6-C8-C9-O10 -103°", "energy_above_the_lowest_ev": 0.028}

O/N=C(\CCl)B(O)O:

{"conformer": "1", "shape": "H9-O1-N2-C3 179°; N2-C3-C4-Cl5 87°; N2-C3-B6-O7 175°; C3-B6-O7-H12 179°; C3-B6-O8-H13 0°", "energy_above_the_lowest_ev": 0.000}
{"conformer": "2", "shape": "H9-O1-N2-C3 -179°; N2-C3-C4-Cl5 113°; N2-C3-B6-O7 -156°; C3-B6-O7-H12 9°; C3-B6-O8-H13 -178°", "energy_above_the_lowest_ev": 0.152}
{"conformer": "3", "shape": "H9-O1-N2-C3 19°; N2-C3-C4-Cl5 -66°; N2-C3-B6-O7 -179°; C3-B6-O7-H12 -180°; C3-B6-O8-H13 0°", "energy_above_the_lowest_ev": 0.157}

13
O/N=C(\CCl)B(O)O conformer 1, 0.000 eV
O -0.54 -2.32 0.44
N 0.00 -1.13 0.89
C 0.01 -0.21 -0.01
C -0.52 -0.41 -1.39
Cl -2.28 -0.06 -1.42
B 0.60 1.16 0.49
O 0.74 2.15 -0.43
O 0.98 1.34 1.78
H -0.47 -2.89 1.21
H -0.39 -1.43 -1.73
H -0.06 0.29 -2.08
H 1.10 2.96 -0.04
H 0.83 0.54 2.29

13
O/N=C(\CCl)B(O)O conformer 2, 0.152 eV
O 1.46 -1.96 -0.70
N 0.60 -1.44 0.28
C 0.21 -0.25 0.03
C 0.65 0.52 -1.18
Cl -0.75 0.79 -2.28
B -0.78 0.39 1.09
O -1.63 1.39 0.74
O -0.75 -0.05 2.36
H 1.64 -2.84 -0.36
H 1.40 -0.01 -1.76
H 1.01 1.51 -0.91
H -1.66 1.57 -0.20
H -1.41 0.39 2.90

13
O/N=C(\CCl)B(O)O conformer 3, 0.157 eV
O 1.60 1.92 0.34
N 0.78 0.96 0.89
C 0.18 0.14 0.09
C 0.37 0.11 -1.39
Cl -0.24 1.60 -2.19
B -0.74 -0.88 0.85
O -1.41 -1.80 0.10
O -0.87 -0.86 2.19
H 1.38 2.02 -0.60
H -0.18 -0.72 -1.82
H 1.42 0.03 -1.65
H -1.95 -2.38 0.63
H -0.34 -0.15 2.57

CC#CC/C(N)=N/O:

{"conformer": "1", "shape": "C3-C4-C5-N6 -49°; C4-C5-N6-H14 31°; C5-N7-O8-H16 177°", "energy_above_the_lowest_ev": 0.000}
{"conformer": "2", "shape": "C3-C4-C5-N6 49°; C4-C5-N6-H14 -168°; C5-N7-O8-H16 -179°", "energy_above_the_lowest_ev": 0.001}
{"conformer": "3", "shape": "C3-C4-C5-N6 50°; C4-C5-N6-H14 -31°; C5-N7-O8-H16 -177°", "energy_above_the_lowest_ev": 0.001}

16
CC#CC/C(N)=N/O conformer 1, 0.000 eV
C -1.32 2.84 1.18
C -0.80 1.48 1.07
C -0.35 0.36 1.01
C 0.16 -1.00 0.89
C 0.62 -1.33 -0.51
N -0.24 -1.04 -1.54
N 1.74 -1.93 -0.63
O 1.98 -2.19 -2.00
H -2.39 2.83 1.36
H -0.84 3.37 1.99
H -1.13 3.40 0.26
H -0.62 -1.71 1.17
H 1.00 -1.16 1.56
H -0.84 -0.24 -1.38
H 0.17 -1.10 -2.45
H 2.85 -2.59 -1.98

16
CC#CC/C(N)=N/O conformer 2, 0.001 eV
C 2.39 1.56 -1.75
C 1.58 1.02 -0.66
C 0.92 0.60 0.25
C 0.11 0.05 1.34
C -1.09 -0.70 0.84
N -0.90 -1.63 -0.15
N -2.21 -0.48 1.43
O -3.21 -1.30 0.86
H 2.27 2.64 -1.81
H 3.45 1.34 -1.58
H 2.10 1.13 -2.70
H 0.72 -0.64 1.94
H -0.25 0.84 2.00
H -1.74 -1.96 -0.58
H -0.14 -1.42 -0.78
H -3.99 -1.04 1.36

16
CC#CC/C(N)=N/O conformer 3, 0.001 eV
C 1.37 0.23 3.04
C 0.43 -0.00 1.95
C -0.36 -0.18 1.06
C -1.29 -0.41 -0.05
C -0.67 -0.11 -1.39
N 0.56 -0.65 -1.66
N -1.38 0.58 -2.21
O -0.65 0.72 -3.43
H 1.22 -0.50 3.84
H 1.24 1.22 3.45
H 2.40 0.14 2.69
H -1.60 -1.46 -0.05
H -2.18 0.20 0.05
H 1.15 -0.79 -0.86
H 1.01 -0.27 -2.47
H -1.24 1.28 -3.94

CC#CC/C(N)=N\O:

{"conformer": "1", "shape": "C3-C4-C5-N6 22°; C4-C5-N6-H14 -35°; C5-N7-O8-H16 179°", "energy_above_the_lowest_ev": 0.000}
{"conformer": "2", "shape": "C3-C4-C5-N6 -21°; C4-C5-N6-H14 34°; C5-N7-O8-H16 -179°", "energy_above_the_lowest_ev": 0.001}
{"conformer": "3", "shape": "C3-C4-C5-N6 69°; C4-C5-N6-H14 170°; C5-N7-O8-H16 180°", "energy_above_the_lowest_ev": 0.121}

16
CC#CC/C(N)=N\O conformer 1, 0.000 eV
C 2.27 2.24 0.97
C 1.24 1.21 0.84
C 0.39 0.36 0.76
C -0.63 -0.68 0.63
C -0.94 -1.05 -0.80
N 0.02 -0.78 -1.75
N -1.99 -1.67 -1.16
O -2.79 -1.99 -0.03
H 3.19 1.92 0.49
H 1.95 3.17 0.50
H 2.48 2.44 2.02
H -0.32 -1.58 1.16
H -1.56 -0.36 1.10
H 0.55 0.07 -1.58
H -0.30 -0.88 -2.70
H -3.54 -2.42 -0.44

16
CC#CC/C(N)=N\O conformer 2, 0.001 eV
C -1.91 -0.38 2.71
C -1.31 -0.33 1.38
C -0.83 -0.30 0.27
C -0.23 -0.25 -1.06
C 1.12 0.41 -1.09
N 1.45 1.25 -0.06
N 1.95 0.29 -2.07
O 1.38 -0.51 -3.10
H -1.86 -1.38 3.12
H -2.95 -0.07 2.67
H -1.39 0.29 3.39
H -0.89 0.28 -1.75
H -0.12 -1.26 -1.46
H 1.08 0.98 0.84
H 2.42 1.51 -0.03
H 2.09 -0.54 -3.73

16
CC#CC/C(N)=N\O conformer 3, 0.121 eV
C 0.35 -0.58 3.21
C 0.15 -0.66 1.77
C -0.02 -0.72 0.58
C -0.22 -0.79 -0.87
C 0.05 0.53 -1.54
N 1.37 0.95 -1.57
N -0.84 1.31 -2.04
O -2.14 0.82 -1.82
H 1.09 0.17 3.46
H 0.69 -1.54 3.61
H -0.58 -0.32 3.71
H -1.24 -1.09 -1.09
H 0.45 -1.54 -1.30
H 1.52 1.75 -2.16
H 2.04 0.22 -1.72
H -2.68 1.49 -2.24